## Computed reaction enthalpies from bond strengths (isolated molecules, 298.15 K, bond dissociation enthalpies in kJ/mol, ±2 kJ/mol)

C#CC1CCCC([N+](=O)[O-])O1 + chloromethane, CCl → nitromethane, C[N+](=O)[O-] + C#CC1CCCC(Cl)O1; broken N-C in C#CC1CCCC([N+](=O)[O-])O1 250.5, C-Cl in chloromethane, CCl 349.7; formed N-C in nitromethane, C[N+](=O)[O-] 253.2, C-Cl in C#CC1CCCC(Cl)O1 356.2; ΔH 600.2 - 609.4 = -9.2 kJ/mol

O=[N+]([O-])c1coc([N+](=O)[O-])n1 + methane, C → nitromethane, C[N+](=O)[O-] + O=[N+]([O-])c1ncco1; broken N-C in O=[N+]([O-])c1coc([N+](=O)[O-])n1 298.2, C-H in methane, C 438.0; formed N-C in nitromethane, C[N+](=O)[O-] 253.2, C-H in O=[N+]([O-])c1ncco1 502.4; ΔH 736.2 - 755.6 = -19.4 kJ/mol

NC(=O)c1cc2ccccc2[nH]1 + hydrogen bromide, Br → Brc1cc2ccccc2[nH]1 + formamide, NC=O; broken C-C in NC(=O)c1cc2ccccc2[nH]1 464.6, Br-H in hydrogen bromide, Br 364.7; formed C-Br in Brc1cc2ccccc2[nH]1 362.8, C-H in formamide, NC=O 392.6; ΔH 829.3 - 755.4 = 73.9 kJ/mol

NCC1CCSC1 + methane, C → CCC1CCSC1 + ammonia, N; broken C-N in NCC1CCSC1 357.5, C-H in methane, C 438.0; formed C-C in CCC1CCSC1 374.5, N-H in ammonia, N 448.6; ΔH 795.5 - 823.1 = -27.6 kJ/mol